Computed geometry and vibrations (isolated molecules, Å, at the energy minimum)

CCO[C@](O)(OC)[C@H]1CC[C@H]2C[C@@](O)(CO)CC[C@@H]2N1, C14H27NO5

47
CCO[C@](O)(OC)[C@H]1CC[C@H]2C[C@@](O)(CO)CC[C@@H]2N1 C14H27NO5
H -1.1924 -1.0110 1.4993
H 1.2420 2.4500 4.1847
H -1.3715 -4.2053 -2.6912
H -2.7080 -0.5656 -0.5243
C 1.2191 -0.0391 1.4660
H 1.2156 -2.3569 -1.1444
C -1.3866 -1.1746 -1.6955
O 1.7345 1.7946 3.6831
C 2.2856 1.0472 1.5113
H -0.8980 -2.4599 -0.0898
C -1.5227 0.4157 -3.4382
H 3.0255 3.6901 1.2516
H 3.8829 2.5106 3.6321
H -2.3337 -3.4597 -1.4100
C -0.0612 0.5395 0.8621
O -0.8602 -0.0164 -2.2565
C -2.0261 -3.3675 -2.4515
C -3.2361 -3.3580 -3.3595
H 0.1233 3.5575 2.5104
H 3.2115 0.6690 1.9455
H -1.5132 2.0561 1.3200
H -1.3504 -0.2828 -4.2548
H -1.0944 1.3826 -3.6839
C 1.6511 -1.3107 0.7051
H 0.5967 3.2153 0.8574
O -1.2351 -2.1939 -2.6351
H -3.7886 -4.2925 -3.2564
H 1.4419 -2.1925 1.3152
H -3.8918 -2.5304 -3.1022
C -0.5937 -1.4605 -0.4080
C 0.4621 2.7594 1.8427
H -2.9259 -3.2545 -4.3981
N -1.0514 -0.5115 0.6294
C -0.5899 1.6565 1.7406
O 4.0858 2.9891 2.8221
H -2.5927 0.5199 -3.2662
H 1.1829 -0.6161 -1.2846
H 2.7297 -1.3018 0.5394
O -2.7353 -1.0272 -1.3795
H 2.4375 4.2439 2.8265
H 2.5173 1.3787 0.4940
C 1.8202 2.2533 2.3218
H 0.1627 0.9678 -0.1189
C 0.9214 -1.4440 -0.6278
C 2.8442 3.3819 2.2810
H -0.8219 1.2629 2.7342
H 0.9872 -0.3092 2.5007

Frequencies (harmonic, cm-1): 24, 40, 57, 71, 81, 94, 117, 126, 148, 165, 181, 202, 220, 227, 237, 272, 292, 303, 320, 327, 346, 358, 373, 405, 414, 422, 448, 470, 483, 496, 525, 548, 574, 585, 637, 645, 661, 708, 760, 770, 806, 813, 848, 872, 893, 918, 922, 929, 947, 973, 982, 1025, 1027, 1058, 1069, 1074, 1085, 1100, 1109, 1115, 1120, 1127, 1138, 1149, 1152, 1171, 1180, 1185, 1190, 1202, 1217, 1221, 1233, 1242, 1256, 1270, 1291, 1306, 1319, 1330, 1341, 1345, 1349, 1364, 1375, 1382, 1386, 1396, 1400, 1402, 1416, 1422, 1424, 1438, 1446, 1472, 1480, 1487, 1492, 1493, 1497, 1499, 1502, 1502, 1512, 1514, 1518, 1527, 2975, 3014, 3016, 3026, 3029, 3034, 3043, 3046, 3048, 3049, 3055, 3060, 3067, 3078, 3089, 3092, 3096, 3096, 3118, 3119, 3124, 3148, 3149, 3504, 3625, 3794, 3812
Zero-point energy: 262.6 kcal/mol
Entropy at 298.15 K (vibrations below 60 cm^-1 counted as 60): 614.6 J/(mol K)
Rotational constants (GHz): 0.878, 0.151, 0.147

CCO[C@](O)(OC)[C@H]1CC[C@@H]2C[C@](O)(CO)CC[C@@H]2N1, C14H27NO5

47
CCO[C@](O)(OC)[C@H]1CC[C@@H]2C[C@](O)(CO)CC[C@@H]2N1 C14H27NO5
C 2.2779 -2.5468 0.6906
H -2.2790 1.2064 1.3252
C 0.7363 -1.4755 -1.3717
H -1.3811 1.1437 -2.1081
O 0.4379 2.9975 0.8462
H -0.8817 -1.3209 -2.7957
C -3.5416 2.9251 1.5909
H 1.1915 -5.2429 1.8852
O 1.0871 -4.4853 -0.1903
H 0.2588 4.9847 -0.5858
H -4.2170 2.6768 0.7746
H -1.8534 -0.1024 -0.9707
H -0.7594 -3.9439 1.5734
N 1.3312 0.8724 -0.6306
O -0.0907 3.1076 -1.3981
C -2.1883 2.2965 1.3668
H 2.7205 -2.9302 1.6089
C 1.7681 -0.5278 -0.6890
C 2.1374 -1.0305 0.7055
H 1.2913 -2.1671 -2.0137
H -0.5548 -1.6581 0.3499
H 0.1761 -2.6942 2.4114
H 0.3936 -0.1429 -3.0147
C -0.2746 4.5190 -1.4126
H -1.4933 2.5564 2.1643
H 2.6774 -0.5326 -1.2945
H 0.1359 4.8641 -2.3563
C -0.1009 1.0092 -0.3719
H 1.5262 1.3320 -1.5121
C -0.0158 -2.3127 -0.3408
C 0.9193 -3.2199 0.4641
C -0.9933 0.3701 -1.4479
C 0.2530 -3.5827 1.7846
H 1.2735 2.5197 0.7407
H 1.3662 -0.7357 1.4226
H -3.4498 4.0076 1.6468
H -1.3314 4.7707 -1.3546
H -0.7632 -2.9425 -0.8262
H 2.9540 -2.8239 -0.1262
H 3.0591 -0.5489 1.0297
H -0.2864 0.5386 0.5954
C -0.3725 2.5023 -0.1774
H 1.7382 -4.3858 -0.8870
O 0.9909 -4.5395 2.5100
H -3.9739 2.5632 2.5226
O -1.6984 2.7888 0.1237
C -0.2012 -0.6597 -2.2573

Frequencies (harmonic, cm-1): 28, 34, 47, 70, 77, 92, 103, 128, 149, 160, 182, 202, 208, 214, 243, 258, 264, 294, 315, 330, 350, 356, 368, 392, 414, 424, 444, 458, 464, 498, 539, 558, 570, 605, 628, 634, 682, 726, 748, 769, 789, 827, 848, 868, 894, 913, 926, 936, 957, 963, 986, 1010, 1030, 1058, 1062, 1078, 1094, 1096, 1106, 1114, 1120, 1131, 1143, 1147, 1161, 1166, 1173, 1188, 1191, 1195, 1207, 1229, 1232, 1242, 1255, 1273, 1286, 1304, 1311, 1323, 1335, 1347, 1349, 1356, 1368, 1372, 1382, 1388, 1397, 1400, 1409, 1418, 1429, 1442, 1444, 1473, 1479, 1491, 1493, 1497, 1499, 1501, 1502, 1507, 1508, 1510, 1526, 1536, 3002, 3008, 3009, 3010, 3030, 3032, 3035, 3043, 3047, 3050, 3051, 3060, 3080, 3084, 3091, 3093, 3097, 3101, 3112, 3129, 3130, 3137, 3153, 3517, 3700, 3806, 3844
Zero-point energy: 262.6 kcal/mol
Entropy at 298.15 K (vibrations below 60 cm^-1 counted as 60): 619.1 J/(mol K)
Rotational constants (GHz): 0.611, 0.180, 0.164

CCO[C@](O)(OC)[C@@H]1CC[C@H]2C[C@](O)(CO)CC[C@H]2N1, C14H27NO5

47
CCO[C@](O)(OC)[C@@H]1CC[C@H]2C[C@](O)(CO)CC[C@H]2N1 C14H27NO5
H 0.8000 1.5031 -1.1752
C 0.8986 1.4250 -0.0924
O 1.5249 -2.4251 1.6012
H 1.4401 -4.4786 1.7875
H -2.1911 0.2365 0.8981
C 2.0193 -3.5232 3.6352
H -1.0265 0.2918 -1.9114
O -2.0522 5.2334 -1.3057
H 1.4873 2.2871 0.2297
H -0.3126 1.4773 1.6493
C 2.5697 -2.7172 -1.7820
C -1.3196 0.2437 0.2345
O 2.5650 -2.6480 -0.3658
H 3.0675 -3.7843 1.7684
H -0.6301 3.8083 -2.2083
C 0.7312 -1.0497 -0.1171
O -0.8959 2.8831 -2.1662
H 3.5427 -3.1098 -2.0609
C -1.2644 2.7670 0.2453
C -0.4812 1.4898 0.5657
H 2.6111 -2.6701 3.9625
H 1.7884 -3.3820 -2.1451
H -3.5504 1.5203 -0.7286
H -1.8025 5.4402 -0.4034
H -3.0774 1.5715 -2.4277
C -2.8011 4.0229 -1.2993
N -0.5990 -1.0068 0.4979
H 0.5836 -1.0398 -1.1996
H -0.4350 -3.0373 -0.0498
H -0.6069 3.6330 0.3717
H -3.5621 4.0340 -0.5153
C 1.6097 0.1267 0.2768
O 0.4445 -3.4223 -0.1805
H 0.9986 -3.3930 3.9907
H 2.4310 -4.4235 4.0893
C -1.8475 0.2878 -1.1938
H -2.4382 -0.6099 -1.3788
H 2.5762 0.0544 -0.2240
H 1.7963 0.0802 1.3520
H 2.4486 -1.7281 -2.2295
C -2.6922 1.5373 -1.4080
H -0.4588 -1.0957 1.4999
H -3.2958 3.9761 -2.2682
H -2.0755 2.8677 0.9750
C 1.3261 -2.4171 0.2259
C 2.0500 -3.6433 2.1317
C -1.8943 2.8066 -1.1520

Frequencies (harmonic, cm-1): 32, 38, 54, 72, 79, 97, 120, 132, 145, 161, 189, 217, 223, 238, 244, 260, 289, 298, 310, 328, 345, 354, 366, 379, 399, 428, 450, 463, 472, 500, 524, 554, 578, 600, 626, 644, 694, 724, 747, 791, 809, 823, 856, 868, 886, 908, 924, 942, 964, 984, 1000, 1014, 1025, 1039, 1062, 1071, 1084, 1094, 1105, 1107, 1115, 1122, 1140, 1145, 1155, 1166, 1186, 1188, 1193, 1197, 1224, 1225, 1239, 1256, 1268, 1274, 1304, 1310, 1316, 1328, 1336, 1345, 1350, 1361, 1368, 1377, 1386, 1389, 1402, 1407, 1412, 1417, 1430, 1442, 1444, 1473, 1479, 1486, 1491, 1494, 1495, 1501, 1506, 1510, 1512, 1516, 1523, 1540, 2987, 3003, 3012, 3022, 3024, 3035, 3036, 3042, 3046, 3049, 3051, 3055, 3058, 3085, 3087, 3098, 3100, 3106, 3108, 3110, 3126, 3132, 3150, 3482, 3686, 3776, 3846
Zero-point energy: 262.7 kcal/mol
Entropy at 298.15 K (vibrations below 60 cm^-1 counted as 60): 614.0 J/(mol K)
Rotational constants (GHz): 0.796, 0.155, 0.149

CCO[C@H](O)[C@H](CCCc1conn1)n1cnnn1, C10H16N6O3

35
CCO[C@H](O)[C@H](CCCc1conn1)n1cnnn1 C10H16N6O3
C 1.5995 -1.6464 -2.2584
C 0.8523 -0.6848 -0.2421
H -1.2508 -0.5858 0.0769
C -0.2969 0.2398 1.8478
H -1.3958 1.5982 -0.3237
C -0.9802 3.6131 0.0831
H 0.8798 0.2905 -0.7379
N 0.0025 3.8771 -0.8531
N 0.0768 5.1063 -1.0906
C -1.4151 -3.0466 0.9693
C -1.2484 2.2288 0.5551
O 2.0614 -0.7885 0.4428
H 2.0063 -1.5525 1.0340
N -0.4944 -2.1061 1.2019
H -2.2904 -2.8976 0.3643
C -0.1054 1.6892 1.4169
O 0.6596 -1.6945 -1.1859
H -0.0219 2.3073 2.3120
H 1.9589 -2.7549 -4.0535
N 0.1041 -3.8746 2.2011
O -0.8938 5.7710 -0.2903
C 1.2671 -2.7649 -3.2129
H 0.5272 -0.0557 2.4954
C -1.5099 4.8145 0.4067
N 0.4610 -2.6525 1.9745
H -2.2904 5.1214 1.0781
H 2.6090 -1.7508 -1.8605
H -2.1820 2.2128 1.1197
H 1.3444 -3.7273 -2.7115
C -0.3639 -0.7491 0.6883
H 0.2545 -2.6536 -3.5960
H 1.5259 -0.6714 -2.7516
H 0.8372 1.8006 0.8801
N -1.0717 -4.1528 1.5907
H -1.2165 0.1398 2.4293

Frequencies (harmonic, cm-1): 18, 29, 35, 47, 48, 68, 72, 106, 114, 123, 151, 192, 219, 257, 290, 314, 318, 324, 362, 395, 452, 484, 536, 621, 631, 652, 659, 692, 703, 722, 737, 766, 790, 824, 844, 864, 894, 906, 952, 957, 976, 992, 1032, 1050, 1054, 1067, 1084, 1107, 1122, 1138, 1143, 1149, 1156, 1185, 1191, 1196, 1222, 1256, 1261, 1285, 1308, 1309, 1319, 1339, 1353, 1358, 1367, 1384, 1402, 1407, 1413, 1440, 1447, 1470, 1475, 1489, 1494, 1495, 1510, 1513, 1520, 1537, 1644, 3009, 3034, 3041, 3043, 3051, 3055, 3082, 3082, 3092, 3106, 3116, 3132, 3137, 3290, 3291, 3708
Zero-point energy: 177.4 kcal/mol
Entropy at 298.15 K (vibrations below 60 cm^-1 counted as 60): 589.5 J/(mol K)
Rotational constants (GHz): 0.626, 0.178, 0.151

CCO[C@H](O)[C@H](CN)c1ccccc1, C11H17NO2

31
CCO[C@H](O)[C@H](CN)c1ccccc1 C11H17NO2
H -4.9822 0.5422 0.4653
H 0.3505 -1.7633 0.6582
C 0.6891 0.6312 -1.8310
H -0.7641 1.2417 0.7433
H 2.8504 0.6385 3.6549
C -1.5985 0.7195 0.2969
H -4.5732 -1.1750 -1.2713
C -1.3550 -0.2507 -0.6795
H 1.2778 -0.9447 2.5656
C -3.7436 -0.6417 -0.8285
C -2.4429 -0.9240 -1.2345
O 1.9864 -1.8805 -0.4833
C 2.4058 0.8881 2.6926
C -2.8967 1.0007 0.7067
N 2.1206 0.4091 -2.0870
H -2.2681 -1.6789 -1.9906
H 2.8557 -1.0109 1.7685
H -0.0131 -1.3936 -1.8545
C 1.9952 -0.3706 1.9693
O 1.3820 0.0040 0.7424
H 2.3408 -1.3941 -1.2444
H 2.4196 0.9248 -2.9018
H 0.5186 1.5247 -1.2288
H 3.1373 1.4452 2.1100
C -3.9736 0.3217 0.1457
H 1.5425 1.5283 2.8665
C 0.9275 -1.1062 0.0005
H 0.1809 0.7798 -2.7833
C 0.0464 -0.5746 -1.1351
H -3.0678 1.7502 1.4670
H 2.6517 0.7593 -1.2998

Frequencies (harmonic, cm-1): 33, 48, 69, 93, 106, 139, 160, 207, 248, 256, 274, 288, 321, 334, 384, 413, 433, 526, 602, 622, 636, 670, 712, 715, 774, 822, 857, 863, 887, 890, 932, 939, 979, 991, 1007, 1019, 1047, 1053, 1066, 1094, 1101, 1122, 1143, 1168, 1172, 1192, 1193, 1201, 1234, 1281, 1306, 1327, 1335, 1351, 1369, 1376, 1382, 1409, 1425, 1446, 1486, 1491, 1494, 1504, 1509, 1532, 1538, 1630, 1647, 1653, 3005, 3031, 3045, 3046, 3059, 3068, 3099, 3127, 3129, 3170, 3180, 3191, 3201, 3207, 3509, 3600, 3641
Zero-point energy: 169.9 kcal/mol
Entropy at 298.15 K (vibrations below 60 cm^-1 counted as 60): 495.5 J/(mol K)
Rotational constants (GHz): 1.008, 0.446, 0.370